Enthalpies of isomers of C12H14ClNO2 (computed, gas phase, 298.15 K, ±0.3 kcal/mol)

isomer: relative enthalpy (kcal/mol)
- COC(=O)/C=C\N(C)Cc1ccc(Cl)cc1: 4.9
- COC(=O)/C=C/N(C)Cc1ccc(Cl)cc1: 0.0